Bonds broken and formed, calculated (isolated molecules, 298.15 K, bond dissociation enthalpies in kcal/mol, from a machine-learned potential, ±0.5 kcal/mol)

COC(=O)c1csc(C#N)n1 + [H][H] → COC=O + N#Cc1nccs1: ΔH -3.0 kcal/mol
  broken: C-C in COC(=O)c1csc(C#N)n1 107.6, H-H in [H][H] 104.1
  formed: C-H in COC=O 99.4, C-H in N#Cc1nccs1 115.3